Bond lengths and angles, calculated (gas phase, atoms numbered as in the SMILES, hydrogens last)

**CC(=S)OC(F)(F)F**

bond: length (Å)
C1-C2: 1.493
C2=S3: 1.611
C2-O4: 1.376
O4-C5: 1.370
C5-F6: 1.322
C5-F7: 1.321
C5-F8: 1.321

angle: value (degrees)
C1-C2-S3: 126.3
C1-C2-O4: 107.2
S3-C2-O4: 126.4
C2-O4-C5: 121.8
O4-C5-F6: 105.9
O4-C5-F7: 112.3
O4-C5-F8: 112.4
F6-C5-F7: 108.5
F6-C5-F8: 108.5
F7-C5-F8: 109.1

**CC(=S)Oc1ccccc1**

bond: length (Å)
C1-C2: 1.496
C2=S3: 1.624
C2-O4: 1.348
O4-C5: 1.396
C5:C6: 1.384
C6:C7: 1.390
C7:C8: 1.391
C8:C9: 1.391
C9:C10: 1.390
C10:C5: 1.383

angle: value (degrees)
C1-C2-S3: 125.6
C1-C2-O4: 109.2
S3-C2-O4: 125.2
C2-O4-C5: 118.5
O4-C5-C6: 119.0
O4-C5-C10: 118.8
C6-C5-C10: 122.1
C5-C6-C7: 118.7
C6-C7-C8: 120.2
C7-C8-C9: 120.0
C8-C9-C10: 120.2
C9-C10-C5: 118.7

**CC(=S)S**

bond: length (Å)
C1-C2: 1.504
C2=S3: 1.624
C2-S4: 1.747

angle: value (degrees)
C1-C2-S3: 124.0
C1-C2-S4: 111.7
S3-C2-S4: 124.3

**CC(=S)[Si](C)(C)C**

bond: length (Å)
C1-C2: 1.500
C2=S3: 1.629
C2-Si4: 1.900
Si4-C5: 1.869
Si4-C6: 1.863
Si4-C7: 1.863

angle: value (degrees)
C1-C2-S3: 121.7
C1-C2-Si4: 120.8
S3-C2-Si4: 117.5
C2-Si4-C5: 109.2
C2-Si4-C6: 107.8
C2-Si4-C7: 107.8
C5-Si4-C6: 110.4
C5-Si4-C7: 110.4
C6-Si4-C7: 111.2

**CC(=S)c1ccc(C)cc1**

bond: length (Å)
C1-C2: 1.504
C2=S3: 1.634
C2-C4: 1.477
C4:C5: 1.402
C5:C6: 1.383
C6:C7: 1.399
C7-C8: 1.501
C7:C9: 1.391
C9:C10: 1.390
C10:C4: 1.399

angle: value (degrees)
C1-C2-S3: 119.8
C1-C2-C4: 117.2
S3-C2-C4: 123.0
C2-C4-C5: 121.2
C2-C4-C10: 120.9
C5-C4-C10: 117.9
C4-C5-C6: 120.9
C5-C6-C7: 121.2
C6-C7-C8: 120.7
C6-C7-C9: 118.1
C8-C7-C9: 121.2
C7-C9-C10: 121.0
C9-C10-C4: 120.9